Calculated bonds broken and formed (isolated molecules, 298.15 K, bond dissociation enthalpies in kJ/mol, ±2 kJ/mol)

FCC=Cc1ccccc1 + chloromethane (CCl) -> Cc1ccc(C=CCF)cc1 + hydrogen chloride (Cl); broken C-H in FCC=Cc1ccccc1 473, C-Cl in chloromethane (CCl) 350; formed C-C in Cc1ccc(C=CCF)cc1 434, H-Cl in hydrogen chloride (Cl) 431; ΔH 823 - 865 = -42 kJ/mol